Electron affinities of radicals, computed (gas phase, 298.15 K, ±0.02 eV)

radical	anion	electron affinity (eV)
CC(=O)Nc1ccnc(C[NH])c1	CC(=O)Nc1ccnc(C[NH-])c1	1.197
[CH2]C(=O)Nc1ccnc(N(C)C)c1	[CH2-]C(=O)Nc1ccnc(N(C)C)c1	2.122
[CH2]C(=O)Nc1ccnc(N)c1	[CH2-]C(=O)Nc1ccnc(N)c1	2.143
CC(=O)Nc1ccnc([NH])c1	CC(=O)Nc1ccnc([NH-])c1	2.192
[CH2]C(=O)Nc1ccncc1	[CH2-]C(=O)Nc1ccncc1	2.224
[CH2]C(=O)Nc1ccnc(CN)c1	[CH2-]C(=O)Nc1ccnc(CN)c1	2.290
[CH2]C(=O)Nc1ccnc(S)c1	[CH2-]C(=O)Nc1ccnc(S)c1	2.332
[CH2]C(=O)Oc1cc(-c2ccccc2)ccn1	[CH2-]C(=O)Oc1cc(-c2ccccc2)ccn1	2.354
[CH2]C(=O)Nc1ccnc(F)c1	[CH2-]C(=O)Nc1ccnc(F)c1	2.385
[CH2]C(=O)Nc1ccnc(Cl)c1	[CH2-]C(=O)Nc1ccnc(Cl)c1	2.432
[CH2]C(=O)Nc1ccnc(C=O)c1	[CH2-]C(=O)Nc1ccnc(C=O)c1	2.439
[CH2]S(=O)(=O)c1cc(NC(C)=O)ccn1	[CH2-]S(=O)(=O)c1cc(NC(C)=O)ccn1	2.440
[CH2]C(=O)Oc1cc(Br)ccn1	[CH2-]C(=O)Oc1cc(Br)ccn1	2.495
[CH2]C(=O)Nc1ccnc(S(C)(=O)=O)c1	[CH2-]C(=O)Nc1ccnc(S(C)(=O)=O)c1	2.574
[CH2]C(=O)Nc1ccnc([N+](=O)[O-])c1	[CH2-]C(=O)Nc1ccnc([N+](=O)[O-])c1	2.640
CC(=O)Nc1ccnc([S])c1	CC(=O)Nc1ccnc([S-])c1	2.767
CC(=O)[N]c1ccnc(N(C)C)c1	CC(=O)[N-]c1ccnc(N(C)C)c1	3.041
CC(=O)[N]c1ccnc(N)c1	CC(=O)[N-]c1ccnc(N)c1	3.071
CC(=O)[N]c1ccncc1	CC(=O)[N-]c1ccncc1	3.144
CC(=O)[N]c1ccnc(CN)c1	CC(=O)[N-]c1ccnc(CN)c1	3.226
CC(=O)[N]c1ccnc(S)c1	CC(=O)[N-]c1ccnc(S)c1	3.300
CC(=O)[N]c1ccnc(F)c1	CC(=O)[N-]c1ccnc(F)c1	3.390
CC(=O)[N]c1ccnc(Cl)c1	CC(=O)[N-]c1ccnc(Cl)c1	3.432
CC(=O)[N]c1ccnc(C=O)c1	CC(=O)[N-]c1ccnc(C=O)c1	3.463
CC(=O)[N]c1ccnc(S(C)(=O)=O)c1	CC(=O)[N-]c1ccnc(S(C)(=O)=O)c1	3.645
CC(=O)[N]c1ccnc([N+](=O)[O-])c1	CC(=O)[N-]c1ccnc([N+](=O)[O-])c1	3.728